Computed conformers (gas phase, atoms numbered as in the SMILES, hydrogens last, ±0.4 kJ/mol)

**CN(C)CBC(F)(F)F**

conformer: shape, ΔE (kJ/mol)
1: C1-N2-C4-B5 172°; N2-C4-B5-C6 175°; C4-B5-C6-F7 140°, 0.0
2: C1-N2-C4-B5 67°; N2-C4-B5-C6 -179°; C4-B5-C6-F7 0°, 0.1
3: C1-N2-C4-B5 -63°; N2-C4-B5-C6 178°; C4-B5-C6-F7 122°, 8.2

**CN(C)CBC1CC1**

1: C1-N2-C4-B5 -168°; N2-C4-B5-C6 10°; C4-B5-C6-C7 152°, 0.0
2: C1-N2-C4-B5 -66°; N2-C4-B5-C6 176°; C4-B5-C6-C7 146°, 3.0
3: C1-N2-C4-B5 -65°; N2-C4-B5-C6 163°; C4-B5-C6-C7 15°, 6.8
4: C1-N2-C4-B5 -61°; N2-C4-B5-C6 165°; C4-B5-C6-C7 16°, 16.4

**CN(C)CBCCl**

1: C1-N2-C4-B5 -172°; N2-C4-B5-C6 -179°; C4-B5-C6-Cl7 0°, 0.0
2: C1-N2-C4-B5 -165°; N2-C4-B5-C6 17°; C4-B5-C6-Cl7 92°, 0.3
3: C1-N2-C4-B5 -172°; N2-C4-B5-C6 -162°; C4-B5-C6-Cl7 96°, 0.7
4: C1-N2-C4-B5 -79°; N2-C4-B5-C6 -16°; C4-B5-C6-Cl7 -171°, 4.4
5: C1-N2-C4-B5 62°; N2-C4-B5-C6 -180°; C4-B5-C6-Cl7 -1°, 8.7